# Computed isomers (isolated molecules, 298.15 K)

## C17H31N3O3Si (±0.015 eV)

isomer	relative enthalpy (eV)
CC[C@@H](C)N[C@]1([Si](C)(C)CCCO)CC[C@H](Oc2ccnnc2)O1	0.000
CC[C@@H](C)N[C@]1([Si](C)(C)CCCO)CC[C@@H](Oc2ccnnc2)O1	0.052
CC[C@@H](C)N[C@@]1([Si](C)(C)CCCO)CC[C@@H](Oc2ccnnc2)O1	0.122
CC[C@@H](C)N[C@@]1([Si](C)(C)CCCO)CC[C@H](Oc2ccnnc2)O1	0.150

## C10H19ClN2O2 (±0.03 eV)

isomer	relative enthalpy (eV)
CCN1CC[C@@]2(Cl)OCC[C@@H](O)[C@]2(N)C1	0.000
CN(C)[C@@H]1C[C@H]2COC[C@@]2(Cl)N1CCO	0.952

## C17H18O3S3 (±0.04 eV)

isomer	relative enthalpy (eV)
COC(=O)S[C@@]1(OCc2ccccc2)CSCCc2sccc21	0.000
C=C[C@@H]1SCOC[C@@H]1Sc1cccc(OC)c1Oc1cccs1	2.025